Calculated heats of reaction (isolated molecules, 298.15 K, from a machine-learned potential, ±0.6 kcal/mol)

| reaction | heat of reaction (kcal/mol) |
| --- | --- |
| C=CCC=NCC(=O)O + O ⇌ CC(O)CC=NCC(=O)O | -14.4 |
| C=CCC=NCC(=O)O + Br ⇌ O=C(O)CN=CCCCBr | -18.0 |